## Computed geometry (isolated molecules, Å, at the energy minimum)

### O=C(CC(F)F)CC(F)F, C5H6F4O

16
O=C(CC(F)F)CC(F)F
C -1.358 -0.071 0.145
F 3.365 0.586 1.248
F 2.544 -1.386 0.780
H -2.059 -0.998 -1.704
H -1.513 -0.914 0.822
H 0.800 0.177 1.734
H 1.089 1.533 0.650
C 1.091 0.442 0.717
H 2.797 0.036 -0.583
C 2.481 -0.069 0.451
F -2.301 0.972 -1.722
H -1.588 0.838 0.701
O 0.431 -0.495 -1.373
C -2.303 -0.190 -1.020
C 0.090 -0.085 -0.288
F -3.567 -0.376 -0.557

Rotational constants (GHz): 3.579, 0.488, 0.484

### C1CC[C@H]2S[C@H]3CCS[C@@H]3CO[C@@H]2C1, C11H18OS2

32
C1CC[C@H]2S[C@H]3CCS[C@@H]3CO[C@@H]2C1
H 1.919 1.832 -1.024
H -1.755 -1.706 3.961
H -2.632 -1.402 0.540
C 0.934 0.679 -3.332
C -0.207 0.029 -1.166
H 0.172 -1.268 -2.805
H -0.274 -1.484 1.726
H -0.033 0.806 3.723
C -0.100 -0.219 -2.665
O -1.088 -0.959 -0.647
H 3.170 0.646 -0.696
C 2.296 0.503 -2.674
S 1.206 0.347 1.258
C -1.617 -0.625 3.978
C -0.271 -0.420 1.969
H -1.824 -0.258 4.980
H 0.989 0.452 -4.397
C 2.203 0.787 -1.180
H -2.812 0.138 -0.311
H -1.372 1.270 1.231
H -1.088 -0.084 -3.105
H 0.547 -0.854 3.935
C 1.161 -0.106 -0.501
C -0.233 -0.240 3.483
H 1.457 -1.154 -0.595
H 0.624 1.725 -3.246
S -2.778 0.172 2.826
H -0.605 1.034 -0.984
C -1.563 0.221 1.454
C -2.104 -0.505 0.223
H 2.646 -0.521 -2.831
H 3.032 1.166 -3.129

Rotational constants (GHz): 1.252, 0.339, 0.283

### C1CC[C@H]2S[C@@H]3CCS[C@H]3CO[C@@H]2C1, C11H18OS2

32
C1CC[C@H]2S[C@@H]3CCS[C@H]3CO[C@@H]2C1
H -3.703 1.387 -1.852
H 3.912 -0.269 0.699
H 2.540 -1.659 -1.642
H -4.639 2.252 -0.624
C 3.451 -0.258 -0.292
H 2.714 1.767 -0.060
H 1.603 0.343 1.664
H -2.089 2.991 -0.993
H -2.242 0.421 1.820
C -2.248 0.083 0.784
S -0.019 1.762 0.721
C -3.770 1.622 -0.791
H -1.259 0.671 -1.041
H 2.130 -2.066 1.362
O -0.355 -1.394 1.207
H 0.231 -0.939 -0.717
C 0.646 -0.969 0.298
C 1.764 -2.002 0.333
C -1.507 1.107 -0.070
H -2.271 -1.995 1.330
C -2.482 2.259 -0.288
C 2.905 -1.644 -0.610
H 3.693 -2.394 -0.543
H -2.660 2.761 0.666
H 1.917 0.855 -1.325
C -1.677 -1.321 0.712
H 4.231 0.020 -1.002
H 1.337 -2.974 0.084
S -3.970 0.077 0.160
H -1.723 -1.680 -0.322
C 1.205 0.407 0.647
C 2.334 0.778 -0.316

Rotational constants (GHz): 1.155, 0.346, 0.292

### C1CC[C@@H]2OC[C@H]3SCC[C@H]3S[C@@H]2C1, C11H18OS2

32
C1CC[C@@H]2OC[C@H]3SCC[C@H]3S[C@@H]2C1
C -1.406 0.592 2.187
C -0.447 0.827 3.348
H 2.136 -1.565 -2.189
H -0.249 1.898 3.454
C 0.074 -1.443 -1.530
C 0.777 -1.102 -3.825
H 2.429 0.029 1.604
H 1.480 0.073 -2.167
H 1.566 0.286 3.929
H -0.084 -2.504 -1.742
H -0.909 0.498 4.279
C 1.486 0.541 1.794
S 0.371 -1.455 0.258
C -0.803 0.995 0.854
H 1.702 1.612 1.852
H -2.337 1.142 2.324
H -2.066 -1.272 -1.780
H 0.689 -0.983 3.091
O -1.785 0.686 -0.118
C -1.380 0.718 -1.471
H 1.323 -0.457 -4.509
C -1.172 -0.695 -2.013
H -0.490 1.334 -1.622
C 0.868 0.095 3.113
H -0.616 2.080 0.848
H 1.021 0.755 -0.274
H -1.661 -0.468 2.123
C 0.549 0.317 0.605
H -2.187 1.181 -2.039
H 0.860 -2.132 -4.169
S -0.983 -0.612 -3.831
C 1.245 -0.970 -2.384

Rotational constants (GHz): 1.283, 0.357, 0.311

### CC(C)(C)[C@H]1C[C@@H](S(N)(=O)=O)[C@H]1S, C8H17NO2S2

30
CC(C)(C)[C@H]1C[C@@H](S(N)(=O)=O)[C@H]1S
O -0.107 3.864 -1.271
H 1.067 1.986 -2.394
H 0.482 0.766 1.388
H -1.832 -2.633 0.893
H 1.598 -1.163 1.346
H 1.814 -2.695 0.510
N 1.381 3.258 0.599
H 0.178 -3.452 -1.265
C -0.771 -2.529 1.123
C 1.437 -1.678 0.398
C -0.448 0.740 -1.113
S 1.263 0.849 -1.712
O -0.864 4.082 1.097
H -1.799 -0.563 -0.141
H 2.038 -1.189 -0.365
H -1.096 0.720 -1.984
S -0.157 3.382 0.073
C -0.556 0.700 1.065
C -0.727 -0.365 -0.042
H 1.441 3.076 1.589
H -1.930 1.949 -0.085
C -0.224 -2.439 -1.310
H -1.281 -2.509 -1.573
H -0.678 -2.040 2.094
H 1.943 2.636 0.029
H -1.213 0.663 1.929
C -0.046 -1.734 0.034
C -0.859 1.752 -0.013
H -0.344 -3.529 1.209
H 0.292 -1.905 -2.108

Rotational constants (GHz): 1.225, 0.393, 0.352

### CC(C)(C)[C@H]1C[C@@H](S(N)(=O)=O)[C@@H]1S, C8H17NO2S2

30
CC(C)(C)[C@H]1C[C@@H](S(N)(=O)=O)[C@@H]1S
H -0.393 -1.236 1.055
H 0.687 1.272 0.715
H 1.925 1.226 -1.944
S -1.348 1.000 2.582
O -0.207 0.333 3.128
H -3.375 0.880 3.488
C 0.725 -2.017 -1.919
C -1.400 0.680 0.852
C -0.220 -0.039 -0.785
H -2.347 1.058 0.472
H -0.506 3.569 0.299
H 2.416 0.063 0.265
H 0.301 -2.695 -1.177
C -0.194 1.248 0.076
H -0.001 -1.896 -2.725
H 1.616 -2.489 -2.335
S -0.386 2.810 -0.798
H -2.435 -0.471 3.837
H 2.984 -1.367 -0.586
N -2.683 0.226 3.150
H 2.598 -0.189 -2.758
O -1.533 2.408 2.753
C -1.036 -0.724 0.342
H -0.881 0.134 -1.640
H -1.861 -1.367 0.052
C 1.076 -0.667 -1.294
C 1.682 0.247 -2.358
C 2.097 -0.880 -0.178
H 0.987 0.396 -3.187
H 1.709 -1.515 0.618

Rotational constants (GHz): 0.983, 0.416, 0.342